## Isomers (calculated, isolated molecules, 298.15 K)

### C10H11NO2 (±1 kJ/mol)

isomer: relative enthalpy (kJ/mol)
O=C[C@@H](Cc1ccncc1)[C@@H]1CO1: 0.0
O=C[C@@H](Cc1ccncc1)[C@H]1CO1: 2.9

### C8H9F3O3 (±3 kJ/mol)

CC(=O)CCC(=O)C(=O)CC(F)(F)F: 0.0
C=C(C)CC(=O)C(=O)COC(F)(F)F: 89.4
C=C[C@@H](O/C=C/C(F)(F)F)OC(C)=O: 91.8
C=CCCC(=O)C(=O)COC(F)(F)F: 100.7
C=C[C@@H](O/C=C/C(=O)OC)C(F)(F)F: 116.6
C=C[C@@H](O/C=C/C(C)=O)OC(F)(F)F: 129.6
C=C[C@@H](O/C=C\OC(F)(F)F)C(C)=O: 171.4
C=CO[C@@H](/C=C/[C@@H]1CO1)OC(F)(F)F: 259.5

### C10H8O2S (±1 kJ/mol)

C#C[C@@H]1COC(=O)[C@H]1c1cccs1: 0.0
C#C[C@@H]1COC(=O)[C@@H]1c1cccs1: 4.6